## Computed geometry (gas phase, Å, at the energy minimum)

### FC(F)(F)O[C@@H]1CC[C@@H]1C1CC1, C8H11F3O

23
FC(F)(F)O[C@@H]1CC[C@@H]1C1CC1
H -1.688 0.106 0.488
H -0.007 0.143 2.718
F -0.379 -1.819 -3.169
O -0.008 -1.578 -1.056
H -0.334 2.063 -1.470
C 0.685 -0.216 1.961
C 0.790 -1.063 0.016
F 0.855 -0.162 -2.545
H 1.197 1.131 0.219
H -0.626 -1.887 1.417
H 1.706 -0.099 2.318
H -2.221 2.492 0.957
C 0.431 -1.630 1.384
H 1.845 -1.197 -0.220
C -1.180 1.761 -0.871
C 0.491 0.363 0.534
H -2.104 1.646 -1.415
H 1.021 -2.464 1.755
H -0.450 2.905 0.890
C -1.249 2.266 0.546
C -0.911 0.827 0.272
C 0.513 -1.429 -2.276
F 1.623 -2.160 -2.453

Rotational constants (GHz): 1.401, 0.702, 0.536

### FC(F)(F)O[C@@H]1CC[C@H]1Cc1ccccc1, C12H13F3O

29
FC(F)(F)O[C@@H]1CC[C@H]1Cc1ccccc1
H 1.984 2.371 0.453
H -2.954 2.354 0.402
H -1.725 0.455 1.380
C 0.962 0.086 1.520
H -0.667 -0.797 -0.591
H 0.680 -1.664 -2.510
H 3.008 -0.865 -0.878
C -1.755 -3.034 -0.319
C -1.873 2.360 0.406
H 1.683 0.268 -1.228
C 1.212 -1.011 0.490
H -1.717 4.273 -0.559
C 1.932 -0.723 -0.851
F -2.219 -4.117 0.281
C -1.179 3.438 -0.133
F -2.689 -2.077 -0.227
H 1.705 -1.859 0.971
F -1.618 -3.303 -1.624
C 0.901 2.363 0.435
C -1.179 1.288 0.956
H 1.495 -2.797 -1.402
C 1.042 -1.812 -1.497
H 0.758 4.277 -0.520
C 0.211 3.439 -0.113
O -0.603 -2.685 0.258
C 0.217 1.272 0.972
H 0.401 -0.344 2.353
H 1.925 0.409 1.918
C 0.063 -1.567 -0.345

Rotational constants (GHz): 0.900, 0.318, 0.272

### FC(F)(F)O[C@@H]1CC[C@H]1c1ccc(Cl)cc1, C11H10ClF3O

26
FC(F)(F)O[C@@H]1CC[C@H]1c1ccc(Cl)cc1
H 0.631 0.851 1.522
C 1.189 0.238 -1.319
F -3.407 2.365 0.711
C -1.822 0.133 1.884
H 3.049 -3.104 -0.798
C 0.113 0.084 0.942
H -1.673 0.131 -0.308
O -1.239 2.058 0.308
H -1.720 0.896 2.653
H -0.888 -1.802 1.431
C 1.680 -1.670 0.049
C 2.026 -0.249 -2.315
C 2.526 -2.169 -0.935
C -1.255 0.647 0.556
F -2.765 2.061 -1.313
Cl 3.737 -2.066 -3.346
C -0.636 -0.860 1.915
C 2.690 -1.452 -2.111
C -2.390 2.575 -0.134
H -0.172 -1.059 2.876
H 1.548 -2.231 0.965
H 0.674 1.178 -1.471
F -2.235 3.878 -0.283
H -2.834 -0.260 1.884
C 1.006 -0.464 -0.127
H 2.165 0.293 -3.238

Rotational constants (GHz): 0.986, 0.201, 0.175

### FC(F)(F)c1ccc(C2CCC2)cc1, C11H11F3

25
FC(F)(F)c1ccc(C2CCC2)cc1
C 0.086 -0.333 0.156
H 1.256 -1.525 1.467
H 3.378 1.313 2.457
C -1.240 1.048 -1.332
H -1.449 2.010 -1.775
H 3.312 -0.730 0.331
C -1.734 -1.301 -1.121
C 2.632 -0.003 0.768
F -4.296 0.385 -1.982
H 3.245 -0.416 2.826
H 0.899 1.433 2.136
H -0.483 -2.398 0.224
H 0.389 1.774 -0.159
H 0.827 0.093 3.297
C 1.286 0.443 2.375
C 2.823 0.402 2.245
F -3.384 -1.021 -3.329
F -2.953 1.083 -3.509
C -2.005 -0.060 -1.683
C -3.156 0.096 -2.629
C -0.694 -1.429 -0.209
C 1.206 -0.486 1.136
H -2.327 -2.160 -1.399
H 2.584 0.875 0.125
C -0.203 0.907 -0.420

Rotational constants (GHz): 2.178, 0.289, 0.279

### FC(F)(F)c1ccc([C@@H]2CC[C@H]2C2CC2)cc1, C14H15F3

32
FC(F)(F)c1ccc([C@@H]2CC[C@H]2C2CC2)cc1
H 1.058 1.661 0.307
F 0.688 -5.481 -0.422
C -1.025 -2.808 -0.117
C 0.246 -3.260 0.214
H -1.874 -3.470 -0.029
C 0.449 -4.684 0.631
C -0.931 1.954 2.125
C -0.112 -0.629 -0.670
H 2.327 -2.762 0.371
C -0.336 3.320 1.921
C 0.521 2.730 -1.507
H -2.186 -1.146 -0.806
C -0.311 0.779 -1.131
F 1.490 -4.821 1.461
H -0.321 3.332 -1.849
F -0.625 -5.183 1.254
H -1.905 1.891 2.585
C 0.578 1.377 -2.249
H 1.417 3.346 -1.489
H 0.199 1.326 -3.267
H 0.734 3.423 2.031
C 1.341 -2.407 0.108
H 2.016 -0.448 -0.406
C 0.147 1.955 -0.224
H -0.910 4.174 2.245
C 1.158 -1.104 -0.330
H 1.580 0.951 -2.219
C -0.834 2.534 0.741
C -1.195 -1.499 -0.553
H -0.260 1.143 2.367
H -1.362 0.933 -1.387
H -1.761 2.874 0.296

Rotational constants (GHz): 1.003, 0.206, 0.191

### FC(F)(F)c1ccc([C@@H]2CC[C@@H]2[C@H]2CO2)cc1, C13H13F3O

30
FC(F)(F)c1ccc([C@@H]2CC[C@@H]2[C@H]2CO2)cc1
C -1.784 -1.554 -1.921
H -2.668 -2.112 -0.048
O 0.466 -1.003 2.561
C -0.926 -0.679 -2.576
H 0.380 1.002 -2.370
H -0.526 2.408 0.386
H 1.535 0.085 4.042
H 2.114 1.330 -0.699
H 1.745 3.284 1.636
H 0.215 1.567 2.536
C 0.170 1.573 0.275
H -1.529 -0.334 1.221
C -2.004 -1.426 -0.554
F -2.650 -2.353 -3.959
C -0.501 0.468 -0.486
F -1.648 -3.772 -2.693
F -3.595 -3.041 -2.148
C 1.676 -0.577 3.196
C -0.288 0.324 -1.857
C -1.368 -0.417 0.156
H 1.534 2.999 -0.840
C -2.423 -2.676 -2.680
H 2.958 1.994 1.544
C 1.944 2.280 1.268
H 2.424 -1.350 3.315
C 1.325 -0.097 1.861
C 1.535 2.113 -0.210
H 1.832 -0.551 1.014
H -0.759 -0.780 -3.639
C 0.815 1.296 1.668

Rotational constants (GHz): 1.003, 0.230, 0.203